Bond dissociation enthalpy by substituent (calculated, isolated molecules, 298.15 K, machine-learned potential, ±1.8 kJ/mol)

| substituent | molecule | product | bond dissociation enthalpy (kJ/mol) |
| --- | --- | --- | --- |
| H | FC(F)CCCCl | [CH2]CCC(F)F + [Cl] | 355 |
| methoxycarbonyl | COC(=O)C(Cl)CCC(F)F | COC(=O)[CH]CCC(F)F + [Cl] | 315 |
| 4-aminophenyl | Nc1ccc(C(Cl)CCC(F)F)cc1 | Nc1ccc([CH]CCC(F)F)cc1 + [Cl] | 303 |
| trimethylsilyl | C[Si](C)(C)C(Cl)CCC(F)F | C[Si](C)(C)[CH]CCC(F)F + [Cl] | 347 |
| acetamido | CC(=O)NC(Cl)CCC(F)F | CC(=O)N[CH]CCC(F)F + [Cl] | 329 |
| isopropenyl | C=C(C)C(Cl)CCC(F)F | C=C(C)[CH]CCC(F)F + [Cl] | 303 |
| chloro | FC(F)CCC(Cl)Cl | FC(F)CC[CH]Cl + [Cl] | 332 |